# Acidities of C#CCOC(=O)C(N)C(C)C, calculated (gas phase, 298.15 K, ±0.5 kcal/mol)

| ion formed | atom | deprotonation enthalpy (kcal/mol) |
| --- | --- | --- |
| C#CCOC(=O)[C-](N)C(C)C | C | 366.8 |
| [C-]#CCOC(=O)C(N)C(C)C | C | 369.3 |
| C#CCOC(=O)C([NH-])C(C)C | N | 382.3 |